## Calculated reaction enthalpies from bond strengths (isolated molecules, 298.15 K, bond dissociation enthalpies in kJ/mol, ±3 kJ/mol)

C#Cc1nc2ccc(C(C)C)cc2[nH]1 + N -> CN + C#Cc1nc2ccc(CC)cc2[nH]1; broken C-C in C#Cc1nc2ccc(C(C)C)cc2[nH]1 316.5, N-H in N 448.6; formed C-N in CN 352.4, C-H in C#Cc1nc2ccc(CC)cc2[nH]1 361.8; ΔH 765.1 - 714.2 = 50.9 kJ/mol

CSCC=Cc1cccc(C(C)(C)C)c1 + Cl -> CSCC=CCl + CC(C)(C)c1ccccc1; broken C-C in CSCC=Cc1cccc(C(C)(C)C)c1 489.8, Cl-H in Cl 431.1; formed C-Cl in CSCC=CCl 400.8, C-H in CC(C)(C)c1ccccc1 469.8; ΔH 920.9 - 870.6 = 50.3 kJ/mol